## Calculated bonds broken and formed (isolated molecules, 298.15 K, bond dissociation enthalpies in kcal/mol, ±0.5 kcal/mol)

Cc1ccc(S)o1 + ClCl (chlorine) → Cl (hydrogen chloride) + Cc1cc(Cl)c(S)o1; broken H-C in Cc1ccc(S)o1 120.1, Cl-Cl in ClCl (chlorine) 57.8; formed H-Cl in Cl (hydrogen chloride) 103.0, C-Cl in Cc1cc(Cl)c(S)o1 100.4; ΔH 177.9 - 203.4 = -25.5 kcal/mol

N#Cc1ccc(CO)o1 + OO (hydrogen peroxide) → N#CO + OCc1ccc(O)o1; broken C-C in N#Cc1ccc(CO)o1 138.6, O-O in OO (hydrogen peroxide) 50.1; formed C-O in N#CO 117.6, C-O in OCc1ccc(O)o1 117.8; ΔH 188.7 - 235.4 = -46.7 kcal/mol

N#Cc1ccc(S)o1 + CCl (chloromethane) → CC#N (acetonitrile) + Sc1ccc(Cl)o1; broken C-C in N#Cc1ccc(S)o1 137.6, C-Cl in CCl (chloromethane) 83.6; formed C-C in CC#N (acetonitrile) 122.3, C-Cl in Sc1ccc(Cl)o1 100.6; ΔH 221.2 - 222.9 = -1.7 kcal/mol